Electron affinities of radicals, calculated (gas phase, 298.15 K, ±2 kJ/mol)

radical: anion; electron affinity (kJ/mol)
- [CH2]C(=O)c1sc(CCCc2cnc3ccccc3n2)c(N)c1C=C: C=Cc1c(C([CH2-])=O)sc(CCCc2cnc3ccccc3n2)c1N; 214.1
- C=Cc1c(C(C)=O)sc(CCCc2cnc3ccccc3n2)c1[NH]: C=Cc1c(C(C)=O)sc(CCCc2cnc3ccccc3n2)c1[NH-]; 204.0
- C=C(C)C1=N[N]CC1: C=C(C)C1=N[N-]CC1; 138.0
- C=Cc1cccc(O[CH]S(C)(=O)=O)c1: C=Cc1cccc(O[CH-]S(C)(=O)=O)c1; 216.0
- N#C[C](Br)NC(=O)c1ccccc1: N#C[C-](Br)NC(=O)c1ccccc1; 235.5
- N#CC(Br)[N]C(=O)c1ccccc1: N#CC(Br)[N-]C(=O)c1ccccc1; 401.1
- [O]P(=O)(O)OC=CC1CCC1: O=P([O-])(O)OC=CC1CCC1; 443.8
- [CH2]C(=O)OC1CC1Br: [CH2-]C(=O)OC1CC1Br; 199.2
- FC(F)(F)C1CCCC([S])O1: FC(F)(F)C1CCCC([S-])O1; 256.5
- O=C1[N]C(c2ccccc2)C1c1ccncc1: O=C1[N-]C(c2ccccc2)C1c1ccncc1; 326.0
- O=C1NC(c2ccccc2)[C]1c1ccncc1: O=C1NC(c2ccccc2)[C-]1c1ccncc1; 241.4
- C=CO[C](C=O)C=CC#CC: C=CO[C-](C=O)C=CC#CC; 200.5
- [CH2]S(=O)(=O)c1ccc(Nc2nn[nH]c2C(N)F)nn1: [CH2-]S(=O)(=O)c1ccc(Nc2nn[nH]c2C(N)F)nn1; 243.8
- CS(=O)(=O)c1ccc([N]c2nn[nH]c2C(N)F)nn1: CS(=O)(=O)c1ccc([N-]c2nn[nH]c2C(N)F)nn1; 322.0
- CS(=O)(=O)c1ccc(NC2=C(C(N)F)[N]N=N2)nn1: CS(=O)(=O)c1ccc(Nc2nn[n-]c2C(N)F)nn1; 359.0
- COC(=O)C=C=CC[S]: COC(=O)C=C=CC[S-]; 238.0